## Conformers (calculated, isolated molecules, atoms numbered as in the SMILES, hydrogens last, ±0.1 kcal/mol)

### CN(C[C@@H]1CCNC1)C(=O)O

{"conformer": "1", "shape": "C1-N2-C3-C4 73°; N2-C3-C4-C5 172°; C1-N2-C9-O10 3°; N2-C9-O11-H25 -179°", "relative_energy_kcal_per_mol": 0.00}
{"conformer": "2", "shape": "C1-N2-C3-C4 64°; N2-C3-C4-C5 176°; C1-N2-C9-O10 -176°; N2-C9-O11-H25 179°", "relative_energy_kcal_per_mol": 0.38}
{"conformer": "3", "shape": "C1-N2-C3-C4 -66°; N2-C3-C4-C5 -65°; C1-N2-C9-O10 175°; N2-C9-O11-H25 -179°", "relative_energy_kcal_per_mol": 0.41}
{"conformer": "4", "shape": "C1-N2-C3-C4 67°; N2-C3-C4-C5 176°; C1-N2-C9-O10 1°; N2-C9-O11-H25 -179°", "relative_energy_kcal_per_mol": 0.69}
{"conformer": "5", "shape": "C1-N2-C3-C4 -66°; N2-C3-C4-C5 -65°; C1-N2-C9-O10 -2°; N2-C9-O11-H25 179°", "relative_energy_kcal_per_mol": 0.81}

### CN(C[C@@H]1Cc2cnnnc21)[C@@]12CCCC[C@@H]1NCC2

{"conformer": "1", "shape": "C1-N2-C3-C4 -80°; N2-C3-C4-C5 -66°; C1-N2-C12-C13 -74°; N2 on C12 equatorial; C20 on C12 axial; N18 on C17 equatorial", "relative_energy_kcal_per_mol": 0.00}
{"conformer": "2", "shape": "C1-N2-C3-C4 92°; N2-C3-C4-C5 64°; C1-N2-C12-C13 72°; N2 on C12 equatorial; C20 on C12 axial; N18 on C17 equatorial", "relative_energy_kcal_per_mol": 0.65}
{"conformer": "3", "shape": "C1-N2-C3-C4 -96°; N2-C3-C4-C5 34°; C1-N2-C12-C13 -76°; N2 on C12 equatorial; C20 on C12 axial; N18 on C17 equatorial", "relative_energy_kcal_per_mol": 1.49}
{"conformer": "4", "shape": "C1-N2-C3-C4 129°; N2-C3-C4-C5 -71°; C1-N2-C12-C13 51°; N2 on C12 equatorial; C20 on C12 axial; N18 on C17 equatorial", "relative_energy_kcal_per_mol": 1.59}
{"conformer": "5", "shape": "C1-N2-C3-C4 -104°; N2-C3-C4-C5 38°; C1-N2-C12-C13 52°", "relative_energy_kcal_per_mol": 2.14}